Calculated isomers (isolated molecules, 298.15 K):

C9H17F3N6O3 (±0.013 eV)

isomer: enthalpy above the lowest of these (eV)
CN[C@@]1(C(F)(F)F)C[C@@](N)(NC(C)=O)[C@@H]([N+](=O)[O-])N1CN: 0.075
CN[C@@]1(C(F)(F)F)C[C@](N)(NC(C)=O)[C@@H]([N+](=O)[O-])N1CN: 0.013
CN[C@@]1(C(F)(F)F)C[C@](N)(NC(C)=O)[C@H]([N+](=O)[O-])N1CN: 0.002
CN[C@@]1(C(F)(F)F)C[C@@](N)(NC(C)=O)[C@H]([N+](=O)[O-])N1CN: 0.000

C4H7NO4 (±0.018 eV)

O=C(CCCO)[N+](=O)[O-]: 4.237
N[C@@H](CC(=O)O)C(=O)O: 0.046
NC(=O)C[C@@H](O)C(=O)O: 0.000

C6H12N2O2S (±0.009 eV)

NC[C@@]1(/C=N\O)SCC[C@@H]1O: 0.159
NC[C@@]1(/C=N\O)SCC[C@H]1O: 0.133
NC[C@@]1(/C=N/O)SCC[C@H]1O: 0.013
NC[C@@]1(/C=N/O)SCC[C@@H]1O: 0.000

C12H9F3OS (±0.03 eV)

CSc1ccc(-c2ccc(C(F)(F)F)cc2)o1: 0.206
Cc1ccc(-c2ccc(OC(F)(F)F)s2)cc1: 0.000